Bond dissociation enthalpy by substituent (computed, gas phase, 298.15 K, ±2 kJ/mol)

substituent	molecule	product	bond dissociation enthalpy (kJ/mol)
H	CCCNC(=O)NC	CCCN[C]=O + C[NH]	390
tert-butyl	CCCNC(=O)NCC(C)(C)C	CCCN[C]=O + CC(C)(C)C[NH]	390
cyclopropyl	CCCNC(=O)NCC1CC1	CCCN[C]=O + [NH]CC1CC1	391
ethynyl	C#CCNC(=O)NCCC	C#CC[NH] + CCCN[C]=O	391
carbamoyl	CCCNC(=O)NCC(N)=O	CCCN[C]=O + [NH]CC(N)=O	391
methyl	CCCNC(=O)NCC	CCCN[C]=O + CC[NH]	391
ethyl	CCCNC(=O)NCCC	CCC[NH] + CCCN[C]=O	392
isopropyl	CCCNC(=O)NCC(C)C	CCCN[C]=O + CC(C)C[NH]	392
aminomethyl	CCCNC(=O)NCCN	CCCN[C]=O + [NH]CCN	392
fluoro	CCCNC(=O)NCF	CCCN[C]=O + [NH]CF	393
carboxy	CCCNC(=O)NCC(=O)O	CCCN[C]=O + [NH]CC(=O)O	393
hydroxymethyl	CCCNC(=O)NCCO	CCCN[C]=O + [NH]CCO	393
vinyl	C=CCNC(=O)NCCC	C=CC[NH] + CCCN[C]=O	393
amino	CCCNC(=O)NCN	CCCN[C]=O + [NH]CN	393
methylthio	CCCNC(=O)NCSC	CCCN[C]=O + CSC[NH]	394
methoxycarbonyl	CCCNC(=O)NCC(=O)OC	CCCN[C]=O + COC(=O)C[NH]	394
acetyl	CCCNC(=O)NCC(C)=O	CCCN[C]=O + CC(=O)C[NH]	394
cyano	CCCNC(=O)NCC#N	CCCN[C]=O + N#CC[NH]	395
phenyl	CCCNC(=O)NCc1ccccc1	CCCN[C]=O + [NH]Cc1ccccc1	395
chloro	CCCNC(=O)NCCl	CCCN[C]=O + [NH]CCl	395
mercapto	CCCNC(=O)NCS	CCCN[C]=O + [NH]CS	396
nitro	CCCNC(=O)NC[N+](=O)[O-]	CCCN[C]=O + [NH]C[N+](=O)[O-]	396
trifluoromethyl	CCCNC(=O)NCC(F)(F)F	CCCN[C]=O + [NH]CC(F)(F)F	396
formyl	CCCNC(=O)NCC=O	CCCN[C]=O + [NH]CC=O	397
bromo	CCCNC(=O)NCBr	CCCN[C]=O + [NH]CBr	398
benzyl	CCCNC(=O)NCCc1ccccc1	CCCN[C]=O + [NH]CCc1ccccc1	399
methoxy	CCCNC(=O)NCOC	CCCN[C]=O + COC[NH]	400
hydroxy	CCCNC(=O)NCO	CCCN[C]=O + [NH]CO	401
dimethylamino	CCCNC(=O)NCN(C)C	CCCN[C]=O + CN(C)C[NH]	401
methylsulfonyl	CCCNC(=O)NCS(C)(=O)=O	CCCN[C]=O + CS(=O)(=O)C[NH]	403
acetoxy	CCCNC(=O)NCOC(C)=O	CCCN[C]=O + CC(=O)OC[NH]	405
acetamido	CCCNC(=O)NCNC(C)=O	CCCN[C]=O + CC(=O)NC[NH]	407